# Conformers, computed (isolated molecules, atoms numbered as in the SMILES, hydrogens last, from a machine-learned potential, ±0.4 kJ/mol)

## OCC[C@@H](O)C1CCC1

conformer: shape | energy above the lowest (kJ/mol)
- 1: H10-O1-C2-C3 48°; O1-C2-C3-C4 -74°; C2-C3-C4-O5 58°; C3-C4-O5-H16 179°; C3-C4-C6-C7 174°; hydrogen bond O1-H···O5 1.99 Å | 0.0
- 2: H10-O1-C2-C3 -70°; O1-C2-C3-C4 -61°; C2-C3-C4-O5 67°; C3-C4-O5-H16 -47°; C3-C4-C6-C7 173°; hydrogen bond O5-H···O1 2.02 Å | 2.5
- 3: H10-O1-C2-C3 -45°; O1-C2-C3-C4 71°; C2-C3-C4-O5 -58°; C3-C4-O5-H16 175°; C3-C4-C6-C7 68°; hydrogen bond O1-H···O5 1.98 Å | 3.6
- 4: H10-O1-C2-C3 50°; O1-C2-C3-C4 -68°; C2-C3-C4-O5 61°; C3-C4-O5-H16 65°; C3-C4-C6-C7 -67°; hydrogen bond O1-H···O5 2.03 Å | 4.2
- 5: H10-O1-C2-C3 -174°; O1-C2-C3-C4 60°; C2-C3-C4-O5 -70°; C3-C4-O5-H16 41°; C3-C4-C6-C7 175°; hydrogen bond O5-H···O1 1.97 Å | 6.5

## OCC[C@@H](O)Oc1ccccc1

- 1: H13-O1-C2-C3 -170°; O1-C2-C3-C4 63°; C2-C3-C4-O5 -68°; C3-C4-O5-H19 39°; C3-C4-O6-C7 163°; hydrogen bond O5-H···O1 1.93 Å | 0.0
- 2: H13-O1-C2-C3 54°; O1-C2-C3-C4 -70°; C2-C3-C4-O5 60°; C3-C4-O5-H19 65°; C3-C4-O6-C7 163°; hydrogen bond O1-H···O5 2.09 Å | 6.8

## OCC[C@@H](O)[SiH3]

- 1: H7-O1-C2-C3 175°; O1-C2-C3-C4 -59°; C2-C3-C4-O5 72°; C3-C4-O5-H13 -45°; hydrogen bond O5-H···O1 1.97 Å | 0.0
- 2: H7-O1-C2-C3 -73°; O1-C2-C3-C4 -60°; C2-C3-C4-O5 67°; C3-C4-O5-H13 -48°; hydrogen bond O5-H···O1 2.00 Å | 0.8
- 3: H7-O1-C2-C3 -171°; O1-C2-C3-C4 58°; C2-C3-C4-O5 -73°; C3-C4-O5-H13 46°; hydrogen bond O5-H···O1 1.98 Å | 2.2
- 4: H7-O1-C2-C3 175°; O1-C2-C3-C4 48°; C2-C3-C4-O5 46°; C3-C4-O5-H13 -75° | 5.4
- 5: H7-O1-C2-C3 -77°; O1-C2-C3-C4 51°; C2-C3-C4-O5 48°; C3-C4-O5-H13 176° | 7.3

## OCCC[C@@H](O)c1ccccc1

- 1: H13-O1-C2-C3 -54°; O1-C2-C3-C4 -67°; C2-C3-C4-C5 67°; C3-C4-C5-O6 -79°; C4-C5-O6-H21 61°; hydrogen bond O6-H···O1 1.83 Å | 0.0
- 2: H13-O1-C2-C3 179°; O1-C2-C3-C4 -63°; C2-C3-C4-C5 -178°; C3-C4-C5-O6 61°; C4-C5-O6-H21 175° | 6.3

## CS[C@@H](F)Cl

- 1: C1-S2-C3-F4 -62° | 0.0
- 2: C1-S2-C3-F4 64° | 3.2
- 3: C1-S2-C3-F4 174° | 7.6